Conformers, calculated (isolated molecules, atoms numbered as in the SMILES, hydrogens last, ±0.4 kJ/mol):

**OCCc1ccc(OCCOc2cnno2)nc1/C=N/O**

{"conformer": "1", "shape": "H22-O1-C2-C3 -71°; O1-C2-C3-C4 63°; C2-C3-C4-C5 -92°; C6-C7-O8-C9 180°; C7-O8-C9-C10 -78°", "delta_e_kj_per_mol": 0.0}
{"conformer": "2", "shape": "H22-O1-C2-C3 -171°; O1-C2-C3-C4 -69°; C2-C3-C4-C5 6°; C6-C7-O8-C9 -178°; C7-O8-C9-C10 96°", "delta_e_kj_per_mol": 3.1}
{"conformer": "3", "shape": "H22-O1-C2-C3 178°; O1-C2-C3-C4 179°; C2-C3-C4-C5 -92°; C6-C7-O8-C9 -180°; C7-O8-C9-C10 -78°", "delta_e_kj_per_mol": 3.3}
{"conformer": "4", "shape": "H22-O1-C2-C3 179°; O1-C2-C3-C4 -180°; C2-C3-C4-C5 97°; C6-C7-O8-C9 178°; C7-O8-C9-C10 -77°", "delta_e_kj_per_mol": 4.9}
{"conformer": "5", "shape": "H22-O1-C2-C3 70°; O1-C2-C3-C4 64°; C2-C3-C4-C5 -94°; C6-C7-O8-C9 -177°; C7-O8-C9-C10 -81°", "delta_e_kj_per_mol": 6.8}

**OCCc1ccc(OCCOc2cnno2)nc1/C=N\O**

{"conformer": "1", "shape": "H22-O1-C2-C3 178°; O1-C2-C3-C4 179°; C2-C3-C4-C5 -98°; C6-C7-O8-C9 178°; C7-O8-C9-C10 -79°; hydrogen bond O21-H···N17 1.72 Å", "delta_e_kj_per_mol": 0.0}
{"conformer": "2", "shape": "H22-O1-C2-C3 69°; O1-C2-C3-C4 -66°; C2-C3-C4-C5 -86°; C6-C7-O8-C9 180°; C7-O8-C9-C10 -78°; hydrogen bond O21-H···N17 1.71 Å", "delta_e_kj_per_mol": 0.2}
{"conformer": "3", "shape": "H22-O1-C2-C3 65°; O1-C2-C3-C4 179°; C2-C3-C4-C5 -93°; C6-C7-O8-C9 -180°; C7-O8-C9-C10 -80°", "delta_e_kj_per_mol": 8.4}
{"conformer": "4", "shape": "H22-O1-C2-C3 -65°; O1-C2-C3-C4 62°; C2-C3-C4-C5 -94°; C6-C7-O8-C9 -179°; C7-O8-C9-C10 -79°", "delta_e_kj_per_mol": 9.0}
{"conformer": "5", "shape": "H22-O1-C2-C3 66°; O1-C2-C3-C4 -179°; C2-C3-C4-C5 -66°; C6-C7-O8-C9 180°; C7-O8-C9-C10 179°", "delta_e_kj_per_mol": 10.3}

**O/C=C/CBr**

{"conformer": "1", "shape": "H6-O1-C2-C3 -1°; C2-C3-C4-Br5 -112°", "delta_e_kj_per_mol": 0.0}
{"conformer": "2", "shape": "H6-O1-C2-C3 180°; C2-C3-C4-Br5 -111°", "delta_e_kj_per_mol": 4.7}
{"conformer": "3", "shape": "H6-O1-C2-C3 0°; C2-C3-C4-Br5 0°", "delta_e_kj_per_mol": 9.7}
{"conformer": "4", "shape": "H6-O1-C2-C3 179°; C2-C3-C4-Br5 -1°", "delta_e_kj_per_mol": 11.5}

**COCC1=CCC[C@H]1C(C)(C)C**

{"conformer": "1", "shape": "C1-O2-C3-C4 -66°; O2-C3-C4-C5 132°; C7-C8-C9-C10 52°", "delta_e_kj_per_mol": 0.0}
{"conformer": "2", "shape": "C1-O2-C3-C4 -67°; O2-C3-C4-C5 116°; C7-C8-C9-C10 -167°", "delta_e_kj_per_mol": 0.5}
{"conformer": "3", "shape": "C1-O2-C3-C4 178°; O2-C3-C4-C5 136°; C7-C8-C9-C10 176°", "delta_e_kj_per_mol": 1.5}
{"conformer": "4", "shape": "C1-O2-C3-C4 -179°; O2-C3-C4-C5 3°; C7-C8-C9-C10 -169°", "delta_e_kj_per_mol": 2.7}
{"conformer": "5", "shape": "C1-O2-C3-C4 -177°; O2-C3-C4-C5 16°; C7-C8-C9-C10 176°", "delta_e_kj_per_mol": 4.1}

**C/N=C/C=C/c1cccs1**

{"conformer": "1", "shape": "N2-C3-C4-C5 180°; C4-C5-C6-C7 179°", "delta_e_kj_per_mol": 0.0}
{"conformer": "2", "shape": "N2-C3-C4-C5 180°; C4-C5-C6-C7 1°", "delta_e_kj_per_mol": 4.0}
{"conformer": "3", "shape": "N2-C3-C4-C5 0°; C4-C5-C6-C7 180°", "delta_e_kj_per_mol": 17.7}
{"conformer": "4", "shape": "N2-C3-C4-C5 0°; C4-C5-C6-C7 0°", "delta_e_kj_per_mol": 22.8}

**C/N=C\C=C\c1cccs1**

{"conformer": "1", "shape": "N2-C3-C4-C5 -180°; C4-C5-C6-C7 -180°", "delta_e_kj_per_mol": 0.0}
{"conformer": "2", "shape": "N2-C3-C4-C5 -180°; C4-C5-C6-C7 0°", "delta_e_kj_per_mol": 4.8}
{"conformer": "3", "shape": "N2-C3-C4-C5 -38°; C4-C5-C6-C7 179°", "delta_e_kj_per_mol": 15.4}
{"conformer": "4", "shape": "N2-C3-C4-C5 -39°; C4-C5-C6-C7 -14°", "delta_e_kj_per_mol": 20.4}